## Isomers, computed (gas phase, 298.15 K)

### C5H9NO3Si (±0.009 eV)

isomer: enthalpy above the lowest of these (eV)
- CC(=O)CC(=O)O/N=C/[SiH3]: 0.004
- CC(=O)CC(=O)O/N=C\[SiH3]: 0.000

### C14H19N3O3S (±0.013 eV)

- CS(=O)(=O)c1cc(N)cc(NC(=O)[C@@H]2CC[C@H]3C[C@H]32)c1N: 0.010
- CS(=O)(=O)c1cc(N)cc(NC(=O)[C@@H]2CC[C@@H]3C[C@@H]32)c1N: 0.000

### C8H12O2 (±0.009 eV)

- C=C[C@@H]1CC[C@@H](C(=O)O)C1: 0.001
- C=C[C@@H]1CC[C@H](C(=O)O)C1: 0.000

### C7H11NO4 (±0.02 eV)

- CON1CC[C@@H](C(=O)O)CC1=O: 2.123
- CC(=O)ON1CC[C@@H](O)CC1=O: 2.018
- COC(=O)[C@@H]1CCN(O)C(=O)C1: 1.998
- COC(=O)N1CC[C@@H](O)CC1=O: 0.730
- CO[C@@H]1CCN(C(=O)O)C(=O)C1: 0.363
- O=C(O)N1CC[C@@H](CO)CC1=O: 0.000

### C10H10ClNO (±0.01 eV)

- O=C1[C@@H](Cl)CC[C@@H]1c1ccncc1: 0.042
- O=C1[C@H](Cl)CC[C@@H]1c1ccncc1: 0.000

### C7H10N2O3 (±0.01 eV)

- CC(=O)[C@@H]1C(=O)NC(=O)[C@@H]1CN: 0.116
- CC(=O)[C@@H]1C(=O)NC(=O)[C@H]1CN: 0.000